## Bond lengths and angles (computed, gas phase, atoms numbered as in the SMILES, hydrogens last)

### CS[C@]1(C=O)SCN[C@@]2(C=O)CCSCCC[C@@H]12

{"bond": "C1-S2", "length_angstrom": 1.805}
{"bond": "S2-C3", "length_angstrom": 1.838}
{"bond": "C3-C4", "length_angstrom": 1.515}
{"bond": "C4=O5", "length_angstrom": 1.207}
{"bond": "C3-S6", "length_angstrom": 1.823}
{"bond": "S6-C7", "length_angstrom": 1.841}
{"bond": "C7-N8", "length_angstrom": 1.431}
{"bond": "N8-C9", "length_angstrom": 1.471}
{"bond": "C9-C10", "length_angstrom": 1.522}
{"bond": "C10=O11", "length_angstrom": 1.208}
{"bond": "C9-C12", "length_angstrom": 1.551}
{"bond": "C12-C13", "length_angstrom": 1.531}
{"bond": "C13-S14", "length_angstrom": 1.810}
{"bond": "S14-C15", "length_angstrom": 1.810}
{"bond": "C15-C16", "length_angstrom": 1.522}
{"bond": "C16-C17", "length_angstrom": 1.524}
{"bond": "C17-C18", "length_angstrom": 1.546}
{"bond": "C18-C3", "length_angstrom": 1.537}
{"bond": "C18-C9", "length_angstrom": 1.557}

{"angle": "C1-S2-C3", "value_degrees": 103.5}
{"angle": "S2-C3-C4", "value_degrees": 102.8}
{"angle": "S2-C3-S6", "value_degrees": 105.1}
{"angle": "S2-C3-C18", "value_degrees": 114.8}
{"angle": "C4-C3-S6", "value_degrees": 106.2}
{"angle": "C4-C3-C18", "value_degrees": 113.7}
{"angle": "S6-C3-C18", "value_degrees": 113.2}
{"angle": "C3-C4-O5", "value_degrees": 123.7}
{"angle": "C3-S6-C7", "value_degrees": 97.2}
{"angle": "S6-C7-N8", "value_degrees": 113.0}
{"angle": "C7-N8-C9", "value_degrees": 114.3}
{"angle": "N8-C9-C10", "value_degrees": 106.2}
{"angle": "N8-C9-C12", "value_degrees": 105.6}
{"angle": "N8-C9-C18", "value_degrees": 114.3}

### CS[C@]1(CC(C)=O)C[C@H](CN)c2c(cnn2C)[C@@H]1O

{"bond": "C1-S2", "length_angstrom": 1.805}
{"bond": "S2-C3", "length_angstrom": 1.829}
{"bond": "C3-C4", "length_angstrom": 1.540}
{"bond": "C4-C5", "length_angstrom": 1.517}
{"bond": "C5-C6", "length_angstrom": 1.508}
{"bond": "C5=O7", "length_angstrom": 1.213}
{"bond": "C3-C8", "length_angstrom": 1.536}
{"bond": "C8-C9", "length_angstrom": 1.539}
{"bond": "C9-C10", "length_angstrom": 1.533}
{"bond": "C10-N11", "length_angstrom": 1.456}
{"bond": "C9-C12", "length_angstrom": 1.496}
{"bond": "C12:C13", "length_angstrom": 1.379}
{"bond": "C13:C14", "length_angstrom": 1.405}
{"bond": "C14:N15", "length_angstrom": 1.329}
{"bond": "N15:N16", "length_angstrom": 1.351}
{"bond": "N16-C17", "length_angstrom": 1.445}
{"bond": "C13-C18", "length_angstrom": 1.489}
{"bond": "C18-O19", "length_angstrom": 1.415}
{"bond": "C18-C3", "length_angstrom": 1.552}
{"bond": "N16:C12", "length_angstrom": 1.356}

{"angle": "C1-S2-C3", "value_degrees": 102.3}
{"angle": "S2-C3-C4", "value_degrees": 110.9}
{"angle": "S2-C3-C8", "value_degrees": 104.7}
{"angle": "S2-C3-C18", "value_degrees": 109.9}
{"angle": "C4-C3-C8", "value_degrees": 114.4}
{"angle": "C4-C3-C18", "value_degrees": 108.5}
{"angle": "C8-C3-C18", "value_degrees": 108.3}
{"angle": "C3-C4-C5", "value_degrees": 116.0}
{"angle": "C4-C5-C6", "value_degrees": 119.1}
{"angle": "C4-C5-O7", "value_degrees": 120.2}
{"angle": "C6-C5-O7", "value_degrees": 120.7}
{"angle": "C3-C8-C9", "value_degrees": 114.6}
{"angle": "C8-C9-C10", "value_degrees": 109.7}
{"angle": "C8-C9-C12", "value_degrees": 108.7}

### CS[C@]1(CC[C@H]2CCCc3nccnc32)Cc2cocc2CN1

{"bond": "C1-S2", "length_angstrom": 1.801}
{"bond": "S2-C3", "length_angstrom": 1.854}
{"bond": "C3-C4", "length_angstrom": 1.529}
{"bond": "C4-C5", "length_angstrom": 1.521}
{"bond": "C5-C6", "length_angstrom": 1.524}
{"bond": "C6-C7", "length_angstrom": 1.541}
{"bond": "C7-C8", "length_angstrom": 1.545}
{"bond": "C8-C9", "length_angstrom": 1.535}
{"bond": "C9-C10", "length_angstrom": 1.494}
{"bond": "C10:N11", "length_angstrom": 1.329}
{"bond": "N11:C12", "length_angstrom": 1.339}
{"bond": "C12:C13", "length_angstrom": 1.384}
{"bond": "C13:N14", "length_angstrom": 1.339}
{"bond": "N14:C15", "length_angstrom": 1.329}
{"bond": "C3-C16", "length_angstrom": 1.535}
{"bond": "C16-C17", "length_angstrom": 1.494}
{"bond": "C17:C18", "length_angstrom": 1.355}
{"bond": "C18:O19", "length_angstrom": 1.361}
{"bond": "O19:C20", "length_angstrom": 1.362}
{"bond": "C20:C21", "length_angstrom": 1.354}
{"bond": "C21-C22", "length_angstrom": 1.492}
{"bond": "C22-N23", "length_angstrom": 1.463}
{"bond": "N23-C3", "length_angstrom": 1.454}
{"bond": "C15-C6", "length_angstrom": 1.506}
{"bond": "C21:C17", "length_angstrom": 1.432}
{"bond": "C15:C10", "length_angstrom": 1.408}

{"angle": "C1-S2-C3", "value_degrees": 100.4}
{"angle": "S2-C3-C4", "value_degrees": 111.5}
{"angle": "S2-C3-C16", "value_degrees": 105.3}
{"angle": "S2-C3-N23", "value_degrees": 114.0}
{"angle": "C4-C3-C16", "value_degrees": 111.3}
{"angle": "C4-C3-N23", "value_degrees": 106.5}
{"angle": "C16-C3-N23", "value_degrees": 108.3}
{"angle": "C3-C4-C5", "value_degrees": 115.8}
{"angle": "C4-C5-C6", "value_degrees": 112.9}
{"angle": "C5-C6-C7", "value_degrees": 111.2}
{"angle": "C5-C6-C15", "value_degrees": 114.3}
{"angle": "C7-C6-C15", "value_degrees": 108.5}
{"angle": "C6-C7-C8", "value_degrees": 114.1}
{"angle": "C7-C8-C9", "value_degrees": 112.7}

### CS[C@]1(CCO)C[C@@H](F)N1C(F)F

{"bond": "C1-S2", "length_angstrom": 1.805}
{"bond": "S2-C3", "length_angstrom": 1.823}
{"bond": "C3-C4", "length_angstrom": 1.518}
{"bond": "C4-C5", "length_angstrom": 1.518}
{"bond": "C5-O6", "length_angstrom": 1.421}
{"bond": "C3-C7", "length_angstrom": 1.550}
{"bond": "C7-C8", "length_angstrom": 1.525}
{"bond": "C8-F9", "length_angstrom": 1.368}
{"bond": "C8-N10", "length_angstrom": 1.448}
{"bond": "N10-C11", "length_angstrom": 1.412}
{"bond": "C11-F12", "length_angstrom": 1.347}
{"bond": "C11-F13", "length_angstrom": 1.358}
{"bond": "N10-C3", "length_angstrom": 1.490}

{"angle": "C1-S2-C3", "value_degrees": 103.4}
{"angle": "S2-C3-C4", "value_degrees": 113.6}
{"angle": "S2-C3-C7", "value_degrees": 106.4}
{"angle": "S2-C3-N10", "value_degrees": 115.6}
{"angle": "C4-C3-C7", "value_degrees": 119.2}
{"angle": "C4-C3-N10", "value_degrees": 112.3}
{"angle": "C7-C3-N10", "value_degrees": 87.2}
{"angle": "C3-C4-C5", "value_degrees": 114.6}
{"angle": "C4-C5-O6", "value_degrees": 112.6}
{"angle": "C3-C7-C8", "value_degrees": 86.9}
{"angle": "C7-C8-F9", "value_degrees": 115.6}
{"angle": "C7-C8-N10", "value_degrees": 89.7}
{"angle": "F9-C8-N10", "value_degrees": 113.1}
{"angle": "C8-N10-C11", "value_degrees": 119.5}

### CS[C@]1(CCO)CCC[C@H](NC(=O)c2cccnc2)NS1

{"bond": "C1-S2", "length_angstrom": 1.804}
{"bond": "S2-C3", "length_angstrom": 1.824}
{"bond": "C3-C4", "length_angstrom": 1.533}
{"bond": "C4-C5", "length_angstrom": 1.524}
{"bond": "C5-O6", "length_angstrom": 1.424}
{"bond": "C3-C7", "length_angstrom": 1.529}
{"bond": "C7-C8", "length_angstrom": 1.534}
{"bond": "C8-C9", "length_angstrom": 1.532}
{"bond": "C9-C10", "length_angstrom": 1.522}
{"bond": "C10-N11", "length_angstrom": 1.456}
{"bond": "N11-C12", "length_angstrom": 1.355}
{"bond": "C12=O13", "length_angstrom": 1.223}
{"bond": "C12-C14", "length_angstrom": 1.493}
{"bond": "C14:C15", "length_angstrom": 1.391}
{"bond": "C15:C16", "length_angstrom": 1.388}
{"bond": "C16:C17", "length_angstrom": 1.389}
{"bond": "C17:N18", "length_angstrom": 1.337}
{"bond": "N18:C19", "length_angstrom": 1.332}
{"bond": "C10-N20", "length_angstrom": 1.447}
{"bond": "N20-S21", "length_angstrom": 1.698}
{"bond": "S21-C3", "length_angstrom": 1.829}
{"bond": "C19:C14", "length_angstrom": 1.395}

{"angle": "C1-S2-C3", "value_degrees": 104.1}
{"angle": "S2-C3-C4", "value_degrees": 105.2}
{"angle": "S2-C3-C7", "value_degrees": 111.7}
{"angle": "S2-C3-S21", "value_degrees": 103.6}
{"angle": "C4-C3-C7", "value_degrees": 114.3}
{"angle": "C4-C3-S21", "value_degrees": 108.7}
{"angle": "C7-C3-S21", "value_degrees": 112.5}
{"angle": "C3-C4-C5", "value_degrees": 116.0}
{"angle": "C4-C5-O6", "value_degrees": 113.5}
{"angle": "C3-C7-C8", "value_degrees": 117.4}
{"angle": "C7-C8-C9", "value_degrees": 114.3}
{"angle": "C8-C9-C10", "value_degrees": 114.1}
{"angle": "C9-C10-N11", "value_degrees": 108.9}
{"angle": "C9-C10-N20", "value_degrees": 111.3}